Tautomers, computed (isolated molecules, 298.15 K, ±0.4 kcal/mol):

| tautomer A | tautomer B | ΔH (A to B) (kcal/mol) | ΔG (A to B) (kcal/mol) |
| --- | --- | --- | --- |
| OC1=CC(Br)CN1O | O=C1CC(Br)CN1O | -18.4 | -18.6 |
| OC1=CC(Br)CN1S | O=C1CC(Br)CN1S | -18.8 | -19.2 |
| OCC1C=C(O)N(F)C1 | O=C1CC(CO)CN1F | -14.8 | -14.9 |
| OCC1C=C(O)N(S)C1 | O=C1CC(CO)CN1S | -20.5 | -21.6 |
| OC1=CC(Cl)CN1O | O=C1CC(Cl)CN1O | -19.1 | -19.3 |
| OC1=CC(Cl)CN1S | O=C1CC(Cl)CN1S | -19.5 | -20.0 |
| OC1=CC(F)CN1Br | O=C1CC(F)CN1Br | -19.6 | -19.5 |
| OC1=CC(F)CN1Cl | O=C1CC(F)CN1Cl | -19.3 | -19.6 |